**Bond strengths, calculated (isolated molecules, 298.15 K, some bonds left out, machine-learned potential, ±0.4 kcal/mol)**

CC(O)=C[Si](C)(C)C:

| bond | radicals formed | bond dissociation enthalpy (kcal/mol) |
| --- | --- | --- |
| C-O | C[C]=C[Si](C)(C)C + [OH] (hydroxyl radical) | 108.0 |
| C-Si | [CH]=C(C)O + C[Si](C)C | 104.9 |
| C-H | CC(O)=[C][Si](C)(C)C + [H] (hydrogen atom) | 103.7 |
| C-H | [CH2][Si](C)(C)C=C(C)O + [H] (hydrogen atom) | 99.3 |
| C-Si | CC(O)=C[Si](C)C + [CH3] (methyl radical) | 90.7 |
| C-H | [CH2]C(O)=C[Si](C)(C)C + [H] (hydrogen atom) | 88.8 |
| O-H | CC([O])=C[Si](C)(C)C + [H] (hydrogen atom) | 83.1 |

CC(O)=Cc1cccs1:

| bond | radicals formed | bond dissociation enthalpy (kcal/mol) |
| --- | --- | --- |
| C-C | [CH]=C(C)O + [c]1cccs1 | 124.5 |
| C-H | CC(O)=Cc1cc[c]s1 + [H] (hydrogen atom) | 117.4 |
| C-H | CC(O)=Cc1c[c]cs1 + [H] (hydrogen atom) | 115.3 |
| C-H | CC(O)=Cc1[c]ccs1 + [H] (hydrogen atom) | 112.9 |
| C-O | C[C]=Cc1cccs1 + [OH] (hydroxyl radical) | 110.0 |
| C-H | CC(O)=[C]c1cccs1 + [H] (hydrogen atom) | 104.1 |
| C-C | [CH3] (methyl radical) + O[C]=Cc1cccs1 | 104.0 |
| C-H | [CH2]C(O)=Cc1cccs1 + [H] (hydrogen atom) | 84.5 |
| O-H | CC([O])=Cc1cccs1 + [H] (hydrogen atom) | 72.6 |

CC=C(O)CCCO:

| bond | radicals formed | bond dissociation enthalpy (kcal/mol) |
| --- | --- | --- |
| C-H | C[C]=C(O)CCCO + [H] (hydrogen atom) | 110.6 |
| C-O | CC=[C]CCCO + [OH] (hydroxyl radical) | 110.4 |
| O-H | CC=C(O)CCC[O] + [H] (hydrogen atom) | 106.5 |
| C-C | CC=[C]O + [CH2]CCO | 103.7 |
| C-C | [CH3] (methyl radical) + [CH]=C(O)CCCO | 103.5 |
| C-H | CC=C(O)C[CH]CO + [H] (hydrogen atom) | 99.1 |
| C-H | CC=C(O)CC[CH]O + [H] (hydrogen atom) | 96.3 |
| C-O | [CH2]CCC(O)=CC + [OH] (hydroxyl radical) | 96.1 |
| C-C | [CH2]CC(O)=CC + [CH2]O | 88.7 |
| C-H | [CH2]C=C(O)CCCO + [H] (hydrogen atom) | 86.0 |
| C-H | CC=C(O)[CH]CCO + [H] (hydrogen atom) | 85.1 |
| O-H | CC=C([O])CCCO + [H] (hydrogen atom) | 82.1 |
| C-C | [CH2]C(O)=CC + [CH2]CO | 77.9 |

CC=C(O)CN:

| bond | radicals formed | bond dissociation enthalpy (kcal/mol) |
| --- | --- | --- |
| C-H | C[C]=C(O)CN + [H] (hydrogen atom) | 112.0 |
| C-O | CC=[C]CN + [OH] (hydroxyl radical) | 111.5 |
| C-C | [CH3] (methyl radical) + [CH]=C(O)CN | 104.4 |
| N-H | CC=C(O)C[NH] + [H] (hydrogen atom) | 101.1 |
| C-C | CC=[C]O + [CH2]N | 97.2 |
| C-H | [CH2]C=C(O)CN + [H] (hydrogen atom) | 85.6 |
| C-H | CC=C(O)[CH]N + [H] (hydrogen atom) | 84.3 |
| O-H | CC=C([O])CN + [H] (hydrogen atom) | 83.1 |
| C-N | [CH2]C(O)=CC + [NH2] (amino radical) | 74.7 |

CCC(O)=CBr:

| bond | radicals formed | bond dissociation enthalpy (kcal/mol) |
| --- | --- | --- |
| C-H | CCC(O)=[C]Br + [H] (hydrogen atom) | 113.6 |
| C-O | CC[C]=CBr + [OH] (hydroxyl radical) | 109.2 |
| C-C | [CH2]C (ethyl radical) + O[C]=CBr | 104.2 |
| C-H | [CH2]CC(O)=CBr + [H] (hydrogen atom) | 102.2 |
| C-H | C[CH]C(O)=CBr + [H] (hydrogen atom) | 87.2 |
| O-H | CCC([O])=CBr + [H] (hydrogen atom) | 84.6 |
| C-Br | [CH]=C(O)CC + [Br] (bromine atom) | 84.5 |
| C-C | [CH3] (methyl radical) + [CH2]C(O)=CBr | 77.7 |

CCC=C(C)O:

| bond | radicals formed | bond dissociation enthalpy (kcal/mol) |
| --- | --- | --- |
| C-H | CC[C]=C(C)O + [H] (hydrogen atom) | 110.2 |
| C-O | C[C]=CCC + [OH] (hydroxyl radical) | 108.7 |
| C-C | CCC=[C]O + [CH3] (methyl radical) | 102.5 |
| C-H | [CH2]CC=C(C)O + [H] (hydrogen atom) | 101.6 |
| C-C | [CH2]C (ethyl radical) + [CH]=C(C)O | 101.1 |
| C-H | [CH2]C(O)=CCC + [H] (hydrogen atom) | 88.8 |
| C-H | C[CH]C=C(C)O + [H] (hydrogen atom) | 85.4 |
| O-H | CCC=C(C)[O] + [H] (hydrogen atom) | 81.3 |
| C-C | [CH3] (methyl radical) + [CH2]C=C(C)O | 72.9 |